# Conformers, calculated (isolated molecules, atoms numbered as in the SMILES, hydrogens last, ±0.1 kcal/mol)

## C=CCC=C=CCO

conformer	shape	energy above the lowest (kcal/mol)
1	C1-C2-C3-C4 116°; C2-C3-C4-C5 118°; C5-C6-C7-O8 -119°; C6-C7-O8-H18 57°	0.00
2	C1-C2-C3-C4 9°; C2-C3-C4-C5 -114°; C5-C6-C7-O8 -119°; C6-C7-O8-H18 58°	0.05
3	C1-C2-C3-C4 10°; C2-C3-C4-C5 -116°; C5-C6-C7-O8 -119°; C6-C7-O8-H18 57°	0.13
4	C1-C2-C3-C4 123°; C2-C3-C4-C5 -116°; C5-C6-C7-O8 -120°; C6-C7-O8-H18 59°	0.46
5	C1-C2-C3-C4 123°; C2-C3-C4-C5 -117°; C5-C6-C7-O8 -120°; C6-C7-O8-H18 57°	0.51

## C=CCc1ccc(Cc2ccccc2)cc1

conformer	shape	energy above the lowest (kcal/mol)
1	C1-C2-C3-C4 0°; C2-C3-C4-C5 85°; C6-C7-C8-C9 -63°; C7-C8-C9-C10 -46°	0.00
2	C1-C2-C3-C4 0°; C2-C3-C4-C5 87°; C6-C7-C8-C9 -64°; C7-C8-C9-C10 -65°	0.02
3	C1-C2-C3-C4 0°; C2-C3-C4-C5 -89°; C6-C7-C8-C9 -66°; C7-C8-C9-C10 -64°	0.08
4	C1-C2-C3-C4 119°; C2-C3-C4-C5 120°; C6-C7-C8-C9 -113°; C7-C8-C9-C10 -113°	0.17
5	C1-C2-C3-C4 -121°; C2-C3-C4-C5 -104°; C6-C7-C8-C9 -116°; C7-C8-C9-C10 61°	0.23

## CCCC(=O)/N=C/C(C)(C)C

conformer	shape	energy above the lowest (kcal/mol)
1	C1-C2-C3-C4 69°; C2-C3-C4-O5 18°; C3-C4-N6-C7 132°; N6-C7-C8-C9 -123°	0.00
2	C1-C2-C3-C4 178°; C2-C3-C4-O5 -7°; C3-C4-N6-C7 -136°; N6-C7-C8-C9 -123°	0.14
3	C1-C2-C3-C4 61°; C2-C3-C4-O5 -125°; C3-C4-N6-C7 -131°; N6-C7-C8-C9 2°	0.19
4	C1-C2-C3-C4 -179°; C2-C3-C4-O5 -95°; C3-C4-N6-C7 135°; N6-C7-C8-C9 -123°	0.72
5	C1-C2-C3-C4 -180°; C2-C3-C4-O5 1°; C3-C4-N6-C7 180°; N6-C7-C8-C9 0°	1.48